Computed conformers (gas phase, atoms numbered as in the SMILES, hydrogens last, machine-learned potential, ±0.4 kJ/mol)

**O=C/C=C/C=C\C(=O)O**

conformer: shape | relative energy (kJ/mol)
- 1: O1-C2-C3-C4 -180°; C3-C4-C5-C6 -180°; C5-C6-C7-O8 0°; C6-C7-O9-H15 -180° | 0.00
- 2: O1-C2-C3-C4 180°; C3-C4-C5-C6 180°; C5-C6-C7-O8 -180°; C6-C7-O9-H15 180° | 6.52
- 3: O1-C2-C3-C4 -1°; C3-C4-C5-C6 180°; C5-C6-C7-O8 0°; C6-C7-O9-H15 -180° | 11.60
- 4: O1-C2-C3-C4 -179°; C3-C4-C5-C6 -179°; C5-C6-C7-O8 -2°; C6-C7-O9-H15 0° | 23.44
- 5: O1-C2-C3-C4 177°; C3-C4-C5-C6 -33°; C5-C6-C7-O8 14°; C6-C7-O9-H15 180° | 25.12

15
O=C/C=C/C=C\C(=O)O conformer 1, 0.00 kJ/mol
O -2.1037 2.1919 -3.0386
C -1.3281 1.8799 -2.1616
C -1.3142 0.5605 -1.5213
C -0.4267 0.2809 -0.5500
C -0.3917 -1.0132 0.1010
C 0.4404 -1.4007 1.0846
C 1.4886 -0.5532 1.6861
O 1.7621 0.5864 1.3988
O 2.1464 -1.2309 2.6493
H -0.5719 2.5929 -1.7898
H -2.0431 -0.1628 -1.8656
H 0.2858 1.0299 -0.2325
H -1.1183 -1.7381 -0.2477
H 0.3624 -2.3988 1.4891
H 2.8119 -0.6248 2.9984

15
O=C/C=C/C=C\C(=O)O conformer 2, 6.52 kJ/mol
O -0.5294 -1.5152 -3.8700
C -0.5506 -0.8098 -2.8854
C 0.0488 -1.1865 -1.6013
C -0.0103 -0.3522 -0.5478
C 0.5734 -0.7022 0.7315
C 0.6019 0.0157 1.8703
C 0.0499 1.3560 2.1420
O 0.1501 1.8924 3.2170
O -0.5793 1.9477 1.1035
H -1.0374 0.1814 -2.9060
H 0.5321 -2.1540 -1.5462
H -0.5032 0.6037 -0.6519
H 1.0493 -1.6757 0.7670
H 1.0856 -0.4035 2.7401
H -0.8811 2.8023 1.4372

15
O=C/C=C/C=C\C(=O)O conformer 3, 11.60 kJ/mol
O -2.0568 2.2448 -1.6409
C -2.1329 1.1213 -2.0859
C -1.3741 -0.0302 -1.5578
C -0.5055 0.0973 -0.5383
C 0.2298 -1.0466 -0.0405
C 1.1261 -1.0647 0.9633
C 1.5287 0.1119 1.7585
O 1.1309 1.2437 1.6420
O 2.4455 -0.2396 2.6860
H -2.7983 0.9035 -2.9374
H -1.5411 -0.9922 -2.0289
H -0.3500 1.0647 -0.0828
H 0.0300 -1.9892 -0.5379
H 1.6052 -1.9937 1.2339
H 2.6625 0.5690 3.1667

15
O=C/C=C/C=C\C(=O)O conformer 4, 23.44 kJ/mol
O 0.9438 3.8517 -1.6835
C 0.5773 2.7012 -1.5864
C 0.5507 1.9648 -0.3174
C 0.1457 0.6830 -0.2751
C 0.1163 -0.0574 0.9703
C -0.2441 -1.3424 1.1433
C -0.6855 -2.2567 0.0606
O -0.8180 -1.9605 -1.0951
O -0.9492 -3.5232 0.4594
H 0.2360 2.1344 -2.4697
H 0.8730 2.4991 0.5682
H -0.1673 0.1763 -1.1775
H 0.4225 0.4926 1.8528
H -0.2075 -1.7466 2.1473
H -0.7937 -3.6163 1.4028

**O=C/C=C\C=C/C(=O)O**

- 1: O1-C2-C3-C4 -180°; C3-C4-C5-C6 180°; C5-C6-C7-O8 1°; C6-C7-O9-H15 -180° | 0.00
- 2: O1-C2-C3-C4 -180°; C3-C4-C5-C6 180°; C5-C6-C7-O8 180°; C6-C7-O9-H15 -180° | 6.50
- 3: O1-C2-C3-C4 178°; C3-C4-C5-C6 -57°; C5-C6-C7-O8 13°; C6-C7-O9-H15 180° | 18.59
- 4: O1-C2-C3-C4 174°; C3-C4-C5-C6 -58°; C5-C6-C7-O8 177°; C6-C7-O9-H15 -180° | 21.81
- 5: O1-C2-C3-C4 -5°; C3-C4-C5-C6 178°; C5-C6-C7-O8 -4°; C6-C7-O9-H15 0° | 23.27

15
O=C/C=C\C=C/C(=O)O conformer 1, 0.00 kJ/mol
O -1.9722 3.6874 -0.2652
C -1.6029 2.5320 -0.2801
C -0.2771 2.1264 0.2020
C 0.2080 0.8668 0.2160
C -0.5120 -0.3042 -0.2507
C -0.0531 -1.5698 -0.2520
C 1.2757 -2.0013 0.2264
O 2.1466 -1.3121 0.6973
O 1.4176 -3.3341 0.0699
H -2.2721 1.7476 -0.6648
H 0.3344 2.9397 0.5700
H 1.2034 0.6961 0.5981
H -1.5115 -0.1616 -0.6377
H -0.6835 -2.3615 -0.6290
H 2.2987 -3.5514 0.3997

15
O=C/C=C\C=C/C(=O)O conformer 2, 6.50 kJ/mol
O -0.8169 -2.3238 3.2881
C -0.8190 -1.7140 2.2395
C 0.3280 -0.9078 1.8026
C 0.4095 -0.1961 0.6586
C -0.6395 -0.1097 -0.3411
C -0.6263 0.5823 -1.4971
C 0.4304 1.4349 -2.0758
O 0.2978 1.9974 -3.1338
O 1.5594 1.5460 -1.3444
H -1.7003 -1.7556 1.5821
H 1.1635 -0.9113 2.4902
H 1.3175 0.3530 0.4653
H -1.5481 -0.6638 -0.1471
H -1.4963 0.5410 -2.1359
H 2.1404 2.1275 -1.8513

15
O=C/C=C\C=C/C(=O)O conformer 3, 18.59 kJ/mol
O -1.9093 -2.0535 -1.5115
C -1.0133 -1.2914 -1.2231
C -1.0392 0.1326 -1.5921
C -0.0895 1.0168 -1.2560
C 1.1189 0.7823 -0.4558
C 1.2490 0.3063 0.7920
C 0.1424 -0.0885 1.6877
O -1.0140 -0.2544 1.3944
O 0.6002 -0.2462 2.9486
H -0.1146 -1.6475 -0.6983
H -1.8725 0.4390 -2.2100
H -0.1628 2.0194 -1.6631
H 2.0358 1.1190 -0.9287
H 2.2335 0.2646 1.2345
H -0.1645 -0.4988 3.4815

15
O=C/C=C\C=C/C(=O)O conformer 4, 21.81 kJ/mol
O 1.5380 1.4037 2.2597
C 0.7061 1.1177 1.4261
C 0.7710 1.6101 0.0432
C -0.0615 1.2241 -0.9342
C -1.1820 0.2801 -0.8392
C -1.2262 -1.0026 -0.4484
C -0.1329 -1.8939 -0.0081
O -0.3367 -3.0206 0.3700
O 1.1029 -1.3655 -0.0742
H -0.1558 0.4836 1.6850
H 1.5421 2.3419 -0.1564
H 0.0343 1.7050 -1.9016
H -2.1242 0.6886 -1.1913
H -2.1772 -1.5149 -0.4665
H 1.7021 -2.0571 0.2359

**C=C[C@H]1C[C@H]1CF**

- 1: C1-C2-C3-C4 21°; C4-C5-C6-F7 -76° | 0.00
- 2: C1-C2-C3-C4 149°; C4-C5-C6-F7 16° | 0.66
- 3: C1-C2-C3-C4 -115°; C4-C5-C6-F7 158° | 2.64
- 4: C1-C2-C3-C4 77°; C4-C5-C6-F7 24° | 15.62

16
C=C[C@H]1C[C@H]1CF conformer 1, 0.00 kJ/mol
C 0.6416 1.3460 1.6802
C 0.1297 1.4603 0.4551
C 0.4810 0.6072 -0.7053
C 1.0970 -0.7475 -0.5440
C -0.3115 -0.6391 -1.0585
C -1.4256 -1.0869 -0.1765
F -1.4854 -2.4791 -0.1539
H 1.3769 0.5897 1.9178
H 0.3381 2.0123 2.4743
H -0.5942 2.2453 0.2620
H 0.8012 1.1672 -1.5746
H 1.8712 -1.0438 -1.2341
H 1.2092 -1.1321 0.4592
H -0.4616 -0.8166 -2.1140
H -1.2753 -0.7486 0.8473
H -2.3921 -0.7343 -0.5350

16
C=C[C@H]1C[C@H]1CF conformer 2, 0.66 kJ/mol
C 2.0124 -1.0111 -1.2866
C 1.2100 -0.2110 -0.5826
C 0.2172 -0.7037 0.3879
C -0.1479 0.1323 1.5942
C -1.1470 -0.0610 0.4982
C -1.5671 1.0828 -0.3799
F -0.6811 2.1501 -0.2877
H 1.9726 -2.0867 -1.1754
H 2.7303 -0.6085 -1.9856
H 1.2727 0.8622 -0.7147
H 0.2311 -1.7746 0.5409
H -0.3083 -0.3737 2.5334
H 0.3155 1.1047 1.6605
H -1.9609 -0.7449 0.7008
H -2.5447 1.4541 -0.0744
H -1.6047 0.7891 -1.4290

16
C=C[C@H]1C[C@H]1CF conformer 3, 2.64 kJ/mol
C -0.0863 -1.4106 -1.6129
C -0.1455 -0.0796 -1.5711
C 0.5030 0.7839 -0.5508
C -0.3361 1.5998 0.3962
C 0.5242 0.4804 0.9243
C -0.1709 -0.6999 1.5115
F 0.6598 -1.8200 1.4932
H -0.5700 -1.9574 -2.4094
H 0.4403 -1.9784 -0.8591
H -0.6795 0.4477 -2.3551
H 1.3902 1.2922 -0.9082
H -1.4021 1.4186 0.3729
H -0.0495 2.6174 0.6101
H 1.4229 0.7714 1.4503
H -1.0720 -0.9479 0.9538
H -0.4284 -0.5175 2.5544

16
C=C[C@H]1C[C@H]1CF conformer 4, 15.62 kJ/mol
C -1.5062 -1.6244 1.2118
C -0.7754 -1.1519 0.2030
C -0.7934 0.2778 -0.2153
C -0.0522 1.3288 0.5785
C 0.4191 0.9507 -0.7944
C 1.7180 0.2226 -0.9791
F 2.0694 -0.4799 0.1653
H -2.1320 -0.9705 1.8053
H -1.4926 -2.6728 1.4713
H -0.1544 -1.8368 -0.3622
H -1.7341 0.6048 -0.6388
H -0.5191 2.2919 0.7141
H 0.5366 0.9695 1.4082
H 0.2335 1.6635 -1.5873
H 2.5238 0.9266 -1.1860
H 1.6589 -0.4999 -1.7944

**C=C[C@H]1C[C@@H]1CF**

- 1: C1-C2-C3-C4 18°; C4-C5-C6-F7 -150° | 0.00
- 2: C1-C2-C3-C4 21°; C4-C5-C6-F7 81° | 1.22
- 3: C1-C2-C3-C4 -95°; C4-C5-C6-F7 -153° | 1.54

16
C=C[C@H]1C[C@@H]1CF conformer 1, 0.00 kJ/mol
C 0.2233 2.5941 0.1714
C -0.4123 1.6119 -0.4664
C 0.0793 0.2232 -0.6104
C 1.1484 -0.3296 0.2822
C -0.2728 -0.7993 0.4415
C -0.6117 -2.1854 0.0188
F -1.9343 -2.2558 -0.4083
H 1.1948 2.4436 0.6215
H -0.2151 3.5777 0.2535
H -1.3783 1.8140 -0.9158
H 0.0628 -0.1629 -1.6224
H 1.5470 0.3042 1.0582
H 1.8603 -1.0157 -0.1527
H -0.8072 -0.4255 1.3042
H -0.5028 -2.8947 0.8390
H 0.0185 -2.4997 -0.8144

16
C=C[C@H]1C[C@@H]1CF conformer 2, 1.22 kJ/mol
C 1.6969 -1.7267 -1.0139
C 1.5623 -0.7687 -0.0975
C 0.5633 0.3236 -0.1389
C -0.6832 0.2255 -0.9648
C -0.7786 0.1250 0.5305
C -1.3566 1.2642 1.2960
F -2.7467 1.2147 1.2713
H 1.0755 -1.7582 -1.8980
H 2.4408 -2.5015 -0.9008
H 2.2213 -0.7709 0.7643
H 0.9781 1.3183 -0.0258
H -1.0545 1.1300 -1.4233
H -0.8475 -0.6753 -1.5347
H -0.9600 -0.8593 0.9396
H -1.0561 2.2149 0.8528
H -1.0551 1.2444 2.3431

16
C=C[C@H]1C[C@@H]1CF conformer 3, 1.54 kJ/mol
C 0.9320 2.0472 -0.9372
C 0.7266 1.6144 0.3061
C 0.2944 0.2456 0.6728
C -1.1697 -0.0429 0.8954
C -0.4489 -0.6257 -0.2917
C -0.1796 -2.0907 -0.2939
F 0.9475 -2.3763 -1.0575
H 1.2373 3.0656 -1.1284
H 0.8091 1.3950 -1.7909
H 0.8808 2.2975 1.1346
H 0.9649 -0.2770 1.3448
H -1.4400 -0.7076 1.7033
H -1.8669 0.7582 0.7031
H -0.6898 -0.2004 -1.2556
H -1.0085 -2.6531 -0.7234
H 0.0109 -2.4498 0.7185